# Calculated bonds broken and formed (isolated molecules, 298.15 K, bond dissociation enthalpies in kJ/mol, ±1.9 kJ/mol)

CS(=O)C(F)CC#N + methane, C -> CCC#N + CS(=O)CF; broken C-C in CS(=O)C(F)CC#N 349.4, C-H in methane, C 438.0; formed C-C in CCC#N 350.1, C-H in CS(=O)CF 418.0; ΔH 787.4 - 768.1 = 19.3 kJ/mol

FC(Br)CC1CCC1 + water, O -> OCC(F)Br + cyclobutane, C1CCC1; broken C-C in FC(Br)CC1CCC1 377.6, O-H in water, O 496.4; formed C-O in OCC(F)Br 391.7, C-H in cyclobutane, C1CCC1 417.6; ΔH 874.0 - 809.3 = 64.7 kJ/mol

FC(Cl)CS + chloromethane, CCl -> fluoromethane, CF + SCC(Cl)Cl; broken F-C in FC(Cl)CS 463.9, C-Cl in chloromethane, CCl 349.7; formed F-C in fluoromethane, CF 461.5, C-Cl in SCC(Cl)Cl 329.5; ΔH 813.6 - 791.0 = 22.6 kJ/mol

FCC(F)CS + hydrogen chloride, Cl -> FC(CS)CCl + hydrogen fluoride, F; broken C-F in FCC(F)CS 468.7, Cl-H in hydrogen chloride, Cl 431.1; formed C-Cl in FC(CS)CCl 354.3, F-H in hydrogen fluoride, F 570.3; ΔH 899.8 - 924.6 = -24.8 kJ/mol

FCC(F)Cl + hydrogen chloride, Cl -> FC(Cl)Cl + fluoromethane, CF; broken C-C in FCC(F)Cl 382.9, Cl-H in hydrogen chloride, Cl 431.1; formed C-Cl in FC(Cl)Cl 337.0, C-H in fluoromethane, CF 422.7; ΔH 814.0 - 759.7 = 54.3 kJ/mol

FCCC1CC1 + bromine, BrBr -> BrCC1CC1 + FCBr; broken C-C in FCCC1CC1 373.4, Br-Br in bromine, BrBr 192.5; formed C-Br in BrCC1CC1 287.7, C-Br in FCBr 291.9; ΔH 565.9 - 579.6 = -13.7 kJ/mol